## Vibrations of CN[C@@H](Cn1cc(N)cn1)c1ncnc(Br)c1/C=N\O, C11H14BrN7O, calculated (isolated molecules, harmonic)

Harmonic vibrations (cm^-1): 24, 34, 49, 63, 64, 87, 102, 111, 116, 129, 160, 174, 183, 217, 241, 272, 293, 308, 318, 347, 363, 405, 428, 458, 476, 506, 523, 604, 621, 647, 652, 663, 676, 736, 767, 773, 793, 803, 816, 836, 848, 880, 893, 946, 983, 999, 1014, 1023, 1034, 1064, 1105, 1142, 1150, 1172, 1183, 1199, 1207, 1210, 1235, 1252, 1303, 1325, 1328, 1355, 1363, 1383, 1393, 1401, 1404, 1452, 1458, 1461, 1485, 1499, 1500, 1508, 1534, 1579, 1599, 1636, 1668, 1698, 2996, 3076, 3087, 3095, 3130, 3140, 3184, 3199, 3245, 3260, 3506, 3552, 3645, 3833
Zero-point energy: 165.3 kcal/mol
Entropy at 298.15 K (vibrations below 60 cm^-1 counted as 60): 609.0 J/(mol K)
Rotational constants (GHz): 0.313, 0.257, 0.188